## Bonds broken and formed, computed (isolated molecules, 298.15 K, bond dissociation enthalpies in kJ/mol, machine-learned potential, ±2 kJ/mol)

NCC(=O)NCC(F)F + N → NCNC(=O)CN + FCF: ΔH 50.1 kJ/mol
  broken: C-C in NCC(=O)NCC(F)F 371.4, N-H in N 448.6
  formed: C-N in NCNC(=O)CN 344.8, C-H in FCF 425.1